**Heats of reaction (computed, isolated molecules, 298.15 K, from a machine-learned potential, ±0.6 kcal/mol)**

{"reaction": "CC(=O)C(O)CN(C)C -> CC(=O)C(=O)CN(C)C + hydrogen ([H][H])", "type": "reverse of the hydrogenation of the C=O bond", "reaction_enthalpy_kcal_per_mol": 21.2}
{"reaction": "COC(O)(CN(C)C)C(C)=O -> CC(=O)C(=O)CN(C)C + methanol (CO)", "type": "reverse of the addition of methanol to the carbonyl group", "reaction_enthalpy_kcal_per_mol": 14.7}
{"reaction": "CC(=NO)C(=O)CN(C)C + water (O) -> CC(=O)C(=O)CN(C)C + hydroxylamine (NO)", "type": "reverse of the oxime formation", "reaction_enthalpy_kcal_per_mol": 14.7}
{"reaction": "CC(=O)C=O + CCN(C)C -> CC(=O)C(=O)CN(C)C + methane (C)", "type": "reverse of the exchange of groups with methane", "reaction_enthalpy_kcal_per_mol": -8.6}
{"reaction": "O=C(OCCl)OC[N+](=O)[O-] + hydrogen chloride (Cl) -> COC(=O)OC[N+](=O)[O-] + chlorine (ClCl)", "type": "reverse of the chlorination of a saturated carbon", "reaction_enthalpy_kcal_per_mol": 27.2}
{"reaction": "COC(=O)OCN + 2 water (O) -> COC(=O)OC[N+](=O)[O-] + 3 hydrogen ([H][H])", "type": "reverse of the reduction of the nitro group with hydrogen", "reaction_enthalpy_kcal_per_mol": 111.3}
{"reaction": "methanol (CO) + O=C(O)OC[N+](=O)[O-] -> COC(=O)OC[N+](=O)[O-] + water (O)", "type": "reverse of the hydrolysis of the C(=O)-O bond", "reaction_enthalpy_kcal_per_mol": -5.4}
{"reaction": "COC(=O)OC(Cl)[N+](=O)[O-] + hydrogen chloride (Cl) -> COC(=O)OC[N+](=O)[O-] + chlorine (ClCl)", "type": "reverse of the chlorination of a saturated carbon", "reaction_enthalpy_kcal_per_mol": 22.5}
{"reaction": "CC#CCC=C1CC=CCC1Cl -> CC#CCC=C=CCl + 1,3-butadiene (C=CC=C)", "type": "reverse of the Diels-Alder reaction with 1,3-butadiene", "reaction_enthalpy_kcal_per_mol": 55.4}
{"reaction": "CC#CCCC(O)=CCl -> CC#CCC=C=CCl + water (O)", "type": "reverse of the addition of water to the C=C bond", "reaction_enthalpy_kcal_per_mol": 31.6}
{"reaction": "CC#CCC(Cl)C=CCl -> CC#CCC=C=CCl + hydrogen chloride (Cl)", "type": "reverse of the addition of hydrogen chloride to the C=C bond", "reaction_enthalpy_kcal_per_mol": 28.8}
{"reaction": "CC#CCC=CC(O)Cl -> CC#CCC=C=CCl + water (O)", "type": "reverse of the addition of water to the C=C bond", "reaction_enthalpy_kcal_per_mol": 26.6}